## Conformers (calculated, gas phase, atoms numbered as in the SMILES, hydrogens last, ±0.4 kJ/mol)

### CC(C)c1cscc1C1CC1

conformer	shape	relative energy (kJ/mol)
1	C1-C2-C4-C5 99°; C7-C8-C9-C10 30°	0.0
2	C1-C2-C4-C5 67°; C7-C8-C9-C10 100°	2.8
3	C1-C2-C4-C5 -112°; C7-C8-C9-C10 -16°	6.2
4	C1-C2-C4-C5 62°; C7-C8-C9-C10 -143°	14.2

### CC(=O)N[C@@H]1CO[C@@H](/C=N/c2cn[nH]n2)[C@H]1C(=O)CC#N

conformer	shape	relative energy (kJ/mol)
1	C1-C2-N4-C5 168°; C2-N4-C5-C6 70°; O7-C8-C9-N10 149°; C9-N10-C11-C12 157°; C8-C16-C17-O18 60°	0.0
2	C1-C2-N4-C5 -178°; C2-N4-C5-C6 -178°; O7-C8-C9-N10 152°; C9-N10-C11-C12 155°; C8-C16-C17-O18 74°	0.1
3	C1-C2-N4-C5 173°; C2-N4-C5-C6 64°; O7-C8-C9-N10 149°; C9-N10-C11-C12 -171°; C8-C16-C17-O18 127°	5.1
4	C1-C2-N4-C5 -177°; C2-N4-C5-C6 -179°; O7-C8-C9-N10 -166°; C9-N10-C11-C12 -170°; C8-C16-C17-O18 74°	7.2
5	C1-C2-N4-C5 -168°; C2-N4-C5-C6 -59°; O7-C8-C9-N10 132°; C9-N10-C11-C12 162°; C8-C16-C17-O18 140°	7.7

### CC(=O)N[C@@H]1CO[C@@H](/C=N\c2cn[nH]n2)[C@@H]1C(=O)CC#N

conformer	shape	relative energy (kJ/mol)
1	C1-C2-N4-C5 -177°; C2-N4-C5-C6 179°; O7-C8-C9-N10 -147°; C9-N10-C11-C12 147°; C8-C16-C17-O18 -61°; hydrogen bond N14-H···N21 2.28 Å	0.0
2	C1-C2-N4-C5 174°; C2-N4-C5-C6 -77°; O7-C8-C9-N10 -153°; C9-N10-C11-C12 147°; C8-C16-C17-O18 -48°; hydrogen bond N4-H···O18 2.13 Å; hydrogen bond N14-H···N21 2.24 Å	9.9
3	C1-C2-N4-C5 177°; C2-N4-C5-C6 -75°; O7-C8-C9-N10 -148°; C9-N10-C11-C12 142°; C8-C16-C17-O18 -43°; hydrogen bond N4-H···O18 2.17 Å	22.8
4	C1-C2-N4-C5 176°; C2-N4-C5-C6 -75°; O7-C8-C9-N10 -148°; C9-N10-C11-C12 143°; C8-C16-C17-O18 -43°; hydrogen bond N4-H···O18 2.17 Å	22.9

### CC(=O)N[C@@H]1CO[C@@H](/C=N\c2cn[nH]n2)[C@H]1C(=O)CC#N

conformer	shape	relative energy (kJ/mol)
1	C1-C2-N4-C5 -175°; C2-N4-C5-C6 -176°; O7-C8-C9-N10 -152°; C9-N10-C11-C12 154°; C8-C16-C17-O18 45°; hydrogen bond N14-H···N21 2.26 Å	0.0
2	C1-C2-N4-C5 -179°; C2-N4-C5-C6 -178°; O7-C8-C9-N10 -152°; C9-N10-C11-C12 152°; C8-C16-C17-O18 40°	18.7
3	C1-C2-N4-C5 11°; C2-N4-C5-C6 -138°; O7-C8-C9-N10 -153°; C9-N10-C11-C12 151°; C8-C16-C17-O18 49°	25.9
4	C1-C2-N4-C5 -180°; C2-N4-C5-C6 66°; O7-C8-C9-N10 -149°; C9-N10-C11-C12 146°; C8-C16-C17-O18 88°	27.0

### CC(=O)N[C@@H]1CO[C@H](/C=N/c2cn[nH]n2)[C@@H]1C(=O)CC#N

conformer	shape	relative energy (kJ/mol)
1	C1-C2-N4-C5 178°; C2-N4-C5-C6 -132°; O7-C8-C9-N10 -47°; C9-N10-C11-C12 -25°; C8-C16-C17-O18 4°; hydrogen bond N4-H···N10 2.14 Å	0.0
2	C1-C2-N4-C5 -171°; C2-N4-C5-C6 170°; O7-C8-C9-N10 -154°; C9-N10-C11-C12 -156°; C8-C16-C17-O18 -75°	1.8
3	C1-C2-N4-C5 -178°; C2-N4-C5-C6 178°; O7-C8-C9-N10 -141°; C9-N10-C11-C12 -154°; C8-C16-C17-O18 -67°	2.4
4	C1-C2-N4-C5 -177°; C2-N4-C5-C6 -178°; O7-C8-C9-N10 -136°; C9-N10-C11-C12 157°; C8-C16-C17-O18 -64°	8.4

### CCc1n[nH]nc1OCC(C)(C)C

conformer	shape	relative energy (kJ/mol)
1	C1-C2-C3-N4 -111°; N6-C7-O8-C9 -1°; C7-O8-C9-C10 -178°; O8-C9-C10-C11 -60°	0.0
2	C1-C2-C3-N4 113°; N6-C7-O8-C9 -3°; C7-O8-C9-C10 -178°; O8-C9-C10-C11 179°	0.1
3	C1-C2-C3-N4 24°; N6-C7-O8-C9 0°; C7-O8-C9-C10 -178°; O8-C9-C10-C11 61°	2.3